Bonds broken and formed (computed, gas phase, 298.15 K, bond dissociation enthalpies in kcal/mol, machine-learned potential, ±0.6 kcal/mol)

COC(=O)c1ccc(S)cn1 + chloromethane (CCl) → methanethiol (CS) + COC(=O)c1ccc(Cl)cn1: ΔH 1.0 kcal/mol
  broken: S-C in COC(=O)c1ccc(S)cn1 88.5, C-Cl in chloromethane (CCl) 83.6
  formed: S-C in methanethiol (CS) 74.4, C-Cl in COC(=O)c1ccc(Cl)cn1 96.7